Isomers, computed (gas phase, 298.15 K)

**C9H14F3NO (±1 kJ/mol)**

isomer,enthalpy above the lowest of these (kJ/mol)
FC(F)(F)O[C@H]1CC[C@@H]2CCN[C@H]2C1,2
FC(F)(F)O[C@H]1CC[C@H]2CCN[C@@H]2C1,0
FC(F)(F)O[C@H]1CC[C@@H]2CCN[C@@H]2C1,0
FC(F)(F)O[C@H]1CC[C@H]2CCN[C@H]2C1,1

**C5H7NO4 (±0.8 kJ/mol)**

isomer,enthalpy above the lowest of these (kJ/mol)
NC(=O)C/C(O)=C/C(=O)O,0
NC(=O)C/C(O)=C\C(=O)O,16

**C5H9BO2S (±0.8 kJ/mol)**

isomer,enthalpy above the lowest of these (kJ/mol)
OB(O)[C@H]1C[C@H]1/C=C/S,6
OB(O)[C@H]1C[C@@H]1/C=C/S,1
OB(O)[C@H]1C[C@@H]1/C=C\S,0
OB(O)[C@H]1C[C@H]1/C=C\S,2

**C5H7NO4 (±0.8 kJ/mol)**

isomer,enthalpy above the lowest of these (kJ/mol)
C=C(O)CO/C=C\[N+](=O)[O-],9
C=C(O)CO/C=C/[N+](=O)[O-],0

**C11H19NO2 (±1 kJ/mol)**

isomer,enthalpy above the lowest of these (kJ/mol)
C=C[C@H](OC/C=C\C(N)=O)C(C)(C)C,6
C=C[C@H](OC/C=C/C(N)=O)C(C)(C)C,0

**C17H26S2Si (±1.3 kJ/mol)**

isomer,enthalpy above the lowest of these (kJ/mol)
C=Cc1cccc(S[C@H]2C[C@H]([Si](C)(C)CC)CCS2)c1,8
C=Cc1cccc(S[C@H]2C[C@@H]([Si](C)(C)CC)CCS2)c1,0

**C17H27N2OPS (±4 kJ/mol)**

isomer,enthalpy above the lowest of these (kJ/mol)
C[C@H](C[P@@](C)c1cc(NN)ccc1O)[C@]12CC[C@H]1CCCS2,189
CC(C)N(C[P@](C)S[C@@H]1CCCCN1)C(=O)c1ccccc1,0

**C14H20N2O3 (±1.2 kJ/mol)**

isomer,enthalpy above the lowest of these (kJ/mol)
O=C(O)[C@H]1CCCC[C@H]1C[C@@H](NO)c1ccncc1,0
O=C(O)[C@H]1CCCC[C@H]1C[C@H](NO)c1ccncc1,7
O=C(O)[C@H]1CCCC[C@@H]1C[C@H](NO)c1ccncc1,0
O=C(O)[C@H]1CCCC[C@@H]1C[C@@H](NO)c1ccncc1,3